**Computed conformers (isolated molecules, atoms numbered as in the SMILES, hydrogens last, from a machine-learned potential, ±0.4 kJ/mol)**

**COC/C=C/c1cccc(-c2ccco2)c1**

| conformer | shape | ΔE (kJ/mol) |
| --- | --- | --- |
| 1 | C1-O2-C3-C4 70°; O2-C3-C4-C5 -123°; C4-C5-C6-C7 -180°; C9-C10-C11-C12 -2° | 0.00 |
| 2 | C1-O2-C3-C4 -70°; O2-C3-C4-C5 122°; C4-C5-C6-C7 -9°; C9-C10-C11-C12 -1° | 0.10 |
| 3 | C1-O2-C3-C4 -69°; O2-C3-C4-C5 122°; C4-C5-C6-C7 -166°; C9-C10-C11-C12 176° | 0.68 |
| 4 | C1-O2-C3-C4 178°; O2-C3-C4-C5 -2°; C4-C5-C6-C7 166°; C9-C10-C11-C12 1° | 0.76 |
| 5 | C1-O2-C3-C4 -180°; O2-C3-C4-C5 2°; C4-C5-C6-C7 17°; C9-C10-C11-C12 -178° | 1.06 |

**COC/C=C\c1cccc(-c2ccco2)c1**

| conformer | shape | ΔE (kJ/mol) |
| --- | --- | --- |
| 1 | C1-O2-C3-C4 -179°; O2-C3-C4-C5 95°; C4-C5-C6-C7 144°; C9-C10-C11-C12 175° | 0.00 |
| 2 | C1-O2-C3-C4 179°; O2-C3-C4-C5 -150°; C4-C5-C6-C7 148°; C9-C10-C11-C12 0° | 3.27 |
| 3 | C1-O2-C3-C4 -73°; O2-C3-C4-C5 139°; C4-C5-C6-C7 38°; C9-C10-C11-C12 -178° | 4.96 |
| 4 | C1-O2-C3-C4 72°; O2-C3-C4-C5 -140°; C4-C5-C6-C7 -37°; C9-C10-C11-C12 -174° | 5.02 |

**CP(C)[C@@H]1CCCC[C@@H]1[C@@H](N)O**

| conformer | shape | ΔE (kJ/mol) |
| --- | --- | --- |
| 1 | C1-P2-C4-C5 -144°; C8-C9-C10-N11 59°; C9-C10-N11-H30 -82°; C9-C10-O12-H32 -160°; P2 on C4 axial; C10 on C9 equatorial | 0.00 |
| 2 | C1-P2-C4-C5 -144°; C8-C9-C10-N11 -50°; C9-C10-N11-H30 60°; C9-C10-O12-H32 60°; P2 on C4 axial; C10 on C9 equatorial | 6.99 |
| 3 | C1-P2-C4-C5 -73°; C8-C9-C10-N11 -44°; C9-C10-N11-H30 -176°; C9-C10-O12-H32 -82°; P2 on C4 axial; C10 on C9 equatorial | 14.97 |
| 4 | C1-P2-C4-C5 -67°; C8-C9-C10-N11 52°; C9-C10-N11-H30 63°; C9-C10-O12-H32 62° | 17.58 |
| 5 | C1-P2-C4-C5 103°; C8-C9-C10-N11 61°; C9-C10-N11-H30 -174°; C9-C10-O12-H32 -77°; P2 on C4 axial; C10 on C9 equatorial | 19.39 |

**CP(C)[C@@H]1CCCC[C@H]1[C@@H](N)O**

| conformer | shape | ΔE (kJ/mol) |
| --- | --- | --- |
| 1 | C1-P2-C4-C5 48°; C8-C9-C10-N11 75°; C9-C10-N11-H30 71°; C9-C10-O12-H32 -71°; P2 on C4 equatorial; C10 on C9 equatorial | 0.00 |
| 2 | C1-P2-C4-C5 37°; C8-C9-C10-N11 77°; C9-C10-N11-H30 -62°; C9-C10-O12-H32 -65°; P2 on C4 equatorial; C10 on C9 equatorial | 6.69 |
| 3 | C1-P2-C4-C5 -45°; C8-C9-C10-N11 -59°; C9-C10-N11-H30 -167°; C9-C10-O12-H32 -179°; P2 on C4 equatorial; C10 on C9 equatorial | 9.70 |
| 4 | C1-P2-C4-C5 44°; C8-C9-C10-N11 -58°; C9-C10-N11-H30 -78°; C9-C10-O12-H32 -169°; P2 on C4 equatorial; C10 on C9 equatorial | 10.95 |
| 5 | C1-P2-C4-C5 -42°; C8-C9-C10-N11 84°; C9-C10-N11-H30 -72°; C9-C10-O12-H32 -160°; P2 on C4 equatorial; C10 on C9 equatorial | 11.35 |

**CP(C)[C@@H]1CCCC[C@H]1[C@H](N)O**

| conformer | shape | ΔE (kJ/mol) |
| --- | --- | --- |
| 1 | C1-P2-C4-C5 50°; C8-C9-C10-N11 -41°; C9-C10-N11-H30 -177°; C9-C10-O12-H32 -75°; P2 on C4 equatorial; C10 on C9 equatorial | 0.00 |
| 2 | C1-P2-C4-C5 -61°; C8-C9-C10-N11 60°; C9-C10-N11-H30 -69°; C9-C10-O12-H32 -64°; P2 on C4 equatorial; C10 on C9 equatorial | 3.35 |
| 3 | C1-P2-C4-C5 -46°; C8-C9-C10-N11 60°; C9-C10-N11-H30 72°; C9-C10-O12-H32 170°; P2 on C4 equatorial; C10 on C9 equatorial | 3.84 |
| 4 | C1-P2-C4-C5 -55°; C8-C9-C10-N11 -157°; C9-C10-N11-H30 165°; C9-C10-O12-H32 -180°; P2 on C4 equatorial; C10 on C9 equatorial | 4.10 |
| 5 | C1-P2-C4-C5 -63°; C8-C9-C10-N11 -160°; C9-C10-N11-H30 73°; C9-C10-O12-H32 167°; P2 on C4 equatorial; C10 on C9 equatorial | 5.04 |

**C[C@@H](N[C@@H]1Cc2c(NN)ncnc21)n1ccnn1**

| conformer | shape | ΔE (kJ/mol) |
| --- | --- | --- |
| 1 | C1-C2-N3-C4 177°; C2-N3-C4-C5 161°; C6-C7-N8-N9 170°; C7-N8-N9-H28 -34°; C1-C2-N14-C15 130° | 0.00 |
| 2 | C1-C2-N3-C4 176°; C2-N3-C4-C5 162°; C6-C7-N8-N9 -17°; C7-N8-N9-H28 76°; C1-C2-N14-C15 129° | 2.78 |
| 3 | C1-C2-N3-C4 -179°; C2-N3-C4-C5 -79°; C6-C7-N8-N9 169°; C7-N8-N9-H28 -32°; C1-C2-N14-C15 126° | 8.10 |
| 4 | C1-C2-N3-C4 -166°; C2-N3-C4-C5 -89°; C6-C7-N8-N9 169°; C7-N8-N9-H28 80°; C1-C2-N14-C15 -53° | 9.94 |